**Bond lengths and angles of C/N=C(\C#N)C[Si](C)(C)C, calculated (gas phase, atoms numbered as in the SMILES, hydrogens last)**

| bond | length (Å) |
| --- | --- |
| C1-N2 | 1.449 |
| N2=C3 | 1.273 |
| C3-C4 | 1.463 |
| C4#N5 | 1.158 |
| C3-C6 | 1.491 |
| C6-Si7 | 1.899 |
| Si7-C8 | 1.865 |
| Si7-C9 | 1.863 |
| Si7-C10 | 1.865 |

| angle | value (degrees) |
| --- | --- |
| C1-N2-C3 | 120.2 |
| N2-C3-C4 | 122.3 |
| N2-C3-C6 | 122.3 |
| C4-C3-C6 | 115.4 |
| C3-C4-N5 | 178.7 |
| C3-C6-Si7 | 112.6 |
| C6-Si7-C8 | 109.8 |
| C6-Si7-C9 | 108.0 |
| C6-Si7-C10 | 107.3 |
| C8-Si7-C9 | 110.4 |
| C8-Si7-C10 | 110.4 |
| C9-Si7-C10 | 110.9 |